Computed geometry and vibrations (isolated molecules, Å, at the energy minimum)

C#C[C@H]1N[C@](NCC(N)=O)([C@H](C)CO)C[C@@](C)(CCO)[C@@]1(N)F, C15H27FN4O3:

Frequencies (harmonic, cm-1): 32, 41, 55, 61, 70, 82, 108, 122, 127, 143, 157, 175, 189, 205, 217, 225, 243, 252, 256, 266, 271, 282, 294, 306, 319, 333, 343, 365, 379, 402, 410, 416, 424, 441, 462, 467, 474, 499, 538, 543, 568, 601, 618, 634, 638, 656, 675, 678, 704, 746, 774, 790, 811, 843, 862, 873, 885, 904, 915, 929, 941, 967, 1006, 1008, 1019, 1025, 1040, 1048, 1062, 1075, 1102, 1109, 1114, 1133, 1140, 1158, 1181, 1188, 1203, 1218, 1236, 1253, 1257, 1266, 1271, 1283, 1304, 1318, 1330, 1338, 1339, 1355, 1373, 1385, 1390, 1392, 1408, 1416, 1422, 1426, 1451, 1465, 1468, 1479, 1491, 1501, 1503, 1507, 1513, 1519, 1521, 1525, 1535, 1632, 1673, 1748, 2180, 2977, 2982, 3019, 3025, 3030, 3031, 3037, 3059, 3063, 3066, 3074, 3088, 3111, 3113, 3116, 3133, 3134, 3138, 3462, 3503, 3543, 3559, 3597, 3610, 3688, 3753, 3857
Zero-point energy: 1131 kJ/mol
Entropy at 298.15 K (vibrations below 60 cm^-1 counted as 60): 684.8 J/(mol K)
Rotational constants (GHz): 0.309, 0.225, 0.161

50
C#C[C@H]1N[C@](NCC(N)=O)([C@H](C)CO)C[C@@](C)(CCO)[C@@]1(N)F
C 4.071 0.581 -2.688
C 3.146 0.165 -2.037
C 2.056 -0.339 -1.206
N 1.226 0.750 -0.724
C 0.435 0.365 0.447
N -0.548 1.447 0.548
C -1.559 1.374 1.581
C -2.707 2.287 1.200
N -3.244 3.010 2.203
O -3.141 2.338 0.058
C 1.307 0.317 1.735
C 0.728 -0.440 2.933
C 1.761 1.704 2.163
O 2.855 1.528 3.058
C -0.132 -1.043 0.138
C -0.261 -1.428 -1.352
C -0.800 -2.862 -1.389
C -1.210 -0.525 -2.171
C -2.701 -0.676 -1.901
O -3.101 -0.407 -0.568
C 1.184 -1.370 -1.958
N 1.863 -2.620 -1.896
F 1.096 -0.952 -3.297
H 4.874 0.951 -3.275
H 2.519 -0.899 -0.384
H 1.780 1.574 -0.537
H -1.005 1.552 -0.348
H -1.995 0.374 1.713
H -1.151 1.688 2.542
H -4.042 3.587 2.006
H -2.859 2.996 3.126
H 2.218 -0.218 1.449
H 1.486 -0.494 3.712
H 0.441 -1.457 2.674
H -0.142 0.055 3.358
H 0.946 2.240 2.657
H 2.069 2.300 1.301
H 3.175 2.394 3.317
H 0.532 -1.789 0.584
H -1.104 -1.161 0.615
H -1.769 -2.900 -0.894
H -0.134 -3.545 -0.867
H -0.936 -3.212 -2.415
H -1.076 -0.773 -3.224
H -0.908 0.517 -2.077
H -3.025 -1.692 -2.123
H -3.234 -0.018 -2.593
H -3.188 0.551 -0.481
H 1.396 -3.312 -2.465
H 2.807 -2.510 -2.248

C#C[C@H]1N[C@@](NCC(N)=O)([C@H](C)CO)C[C@](C)(CCO)[C@@]1(N)F, C15H27FN4O3:

Frequencies (harmonic, cm-1): 33, 35, 46, 54, 62, 74, 94, 111, 112, 124, 137, 155, 162, 180, 194, 210, 228, 238, 242, 252, 259, 281, 296, 303, 311, 315, 332, 351, 375, 375, 379, 391, 411, 435, 452, 472, 476, 490, 498, 524, 556, 579, 616, 628, 639, 654, 658, 664, 694, 737, 751, 804, 823, 832, 860, 878, 880, 893, 925, 936, 964, 972, 988, 990, 999, 1018, 1028, 1038, 1043, 1076, 1092, 1104, 1118, 1120, 1138, 1154, 1162, 1192, 1204, 1212, 1229, 1234, 1245, 1276, 1287, 1290, 1304, 1309, 1312, 1341, 1345, 1352, 1375, 1388, 1394, 1399, 1402, 1409, 1413, 1417, 1426, 1451, 1469, 1482, 1489, 1493, 1505, 1507, 1509, 1516, 1526, 1531, 1547, 1629, 1666, 1765, 2174, 3003, 3006, 3025, 3033, 3034, 3044, 3049, 3054, 3075, 3088, 3095, 3099, 3109, 3115, 3116, 3128, 3136, 3141, 3462, 3517, 3518, 3524, 3608, 3608, 3748, 3839, 3858
Zero-point energy: 1128 kJ/mol
Entropy at 298.15 K (vibrations below 60 cm^-1 counted as 60): 701.9 J/(mol K)
Rotational constants (GHz): 0.318, 0.217, 0.193

50
C#C[C@H]1N[C@@](NCC(N)=O)([C@H](C)CO)C[C@](C)(CCO)[C@@]1(N)F
C -3.135 -1.260 -3.226
C -2.460 -0.970 -2.271
C -1.656 -0.591 -1.105
N -0.290 -0.304 -1.530
C 0.585 0.011 -0.396
N 0.651 -1.209 0.418
C 1.207 -2.379 -0.226
C 2.650 -2.649 0.170
N 3.319 -3.517 -0.631
O 3.155 -2.146 1.157
C 1.984 0.402 -0.963
C 2.876 1.054 0.090
C 1.969 1.226 -2.242
O 1.264 2.446 -2.032
C 0.005 1.130 0.485
C -1.478 0.987 0.887
C -1.946 2.364 1.376
C -1.740 -0.047 2.003
C -1.020 0.187 3.327
O 0.359 -0.175 3.335
C -2.288 0.604 -0.371
N -3.653 0.369 -0.100
F -2.146 1.689 -1.287
H -3.717 -1.521 -4.075
H -1.628 -1.430 -0.411
H -0.335 0.510 -2.132
H 1.172 -1.010 1.264
H 0.641 -3.271 0.065
H 1.106 -2.286 -1.308
H 4.236 -3.818 -0.355
H 2.877 -3.947 -1.419
H 2.456 -0.537 -1.268
H 2.543 2.065 0.313
H 2.897 0.475 1.011
H 3.899 1.112 -0.283
H 1.510 0.654 -3.053
H 3.007 1.430 -2.523
H 1.304 2.964 -2.836
H 0.598 1.223 1.394
H 0.111 2.058 -0.074
H -1.265 2.741 2.137
H -1.957 3.081 0.560
H -2.942 2.319 1.823
H -1.498 -1.052 1.658
H -2.810 -0.035 2.215
H -1.044 1.237 3.610
H -1.547 -0.366 4.108
H 0.411 -1.132 3.328
H -4.087 1.173 0.332
H -4.151 0.142 -0.951

FCCc1cccc(C2CC2)c1, C11H13F:

Frequencies (harmonic, cm-1): 32, 49, 100, 104, 158, 183, 272, 295, 342, 346, 416, 467, 551, 581, 636, 714, 735, 795, 798, 806, 830, 875, 891, 915, 939, 964, 992, 1016, 1052, 1057, 1058, 1065, 1076, 1085, 1124, 1133, 1185, 1194, 1207, 1226, 1232, 1266, 1312, 1321, 1331, 1348, 1403, 1424, 1476, 1480, 1501, 1521, 1525, 1529, 1637, 1657, 3053, 3060, 3098, 3122, 3145, 3148, 3155, 3170, 3171, 3178, 3198, 3231, 3244
Zero-point energy: 557 kJ/mol
Entropy at 298.15 K (vibrations below 60 cm^-1 counted as 60): 438.4 J/(mol K)
Rotational constants (GHz): 2.046, 0.429, 0.378

25
FCCc1cccc(C2CC2)c1
F -2.685 4.007 0.772
C -1.674 3.056 0.817
C -1.489 2.435 -0.551
C -0.404 1.394 -0.507
C 0.924 1.740 -0.748
C 1.922 0.776 -0.658
C 1.607 -0.535 -0.327
C 0.283 -0.905 -0.079
C -0.095 -2.296 0.268
C 0.827 -3.158 1.094
C 0.629 -3.463 -0.358
C -0.705 0.075 -0.172
H -1.957 2.305 1.554
H -0.763 3.555 1.148
H -1.237 3.220 -1.264
H -2.434 1.989 -0.864
H 1.174 2.758 -1.014
H 2.951 1.047 -0.852
H 2.398 -1.271 -0.267
H -1.153 -2.438 0.442
H 1.764 -2.715 1.397
H 0.378 -3.819 1.819
H 1.431 -3.225 -1.040
H 0.045 -4.331 -0.622
H -1.738 -0.201 0.012

CC(C)(C)c1ccccc1S(C)(=O)=O, C11H16O2S:

Frequencies (harmonic, cm-1): 55, 75, 129, 152, 180, 198, 226, 238, 253, 277, 287, 306, 338, 354, 360, 386, 414, 436, 450, 501, 536, 548, 561, 571, 663, 737, 747, 775, 792, 860, 898, 949, 955, 967, 975, 978, 988, 1012, 1046, 1059, 1064, 1080, 1135, 1158, 1186, 1195, 1239, 1244, 1281, 1294, 1314, 1350, 1366, 1399, 1401, 1432, 1458, 1466, 1468, 1486, 1493, 1503, 1510, 1519, 1527, 1546, 1612, 1638, 3032, 3032, 3037, 3064, 3097, 3099, 3113, 3117, 3167, 3175, 3184, 3188, 3189, 3207, 3224, 3247
Zero-point energy: 663 kJ/mol
Entropy at 298.15 K (vibrations below 60 cm^-1 counted as 60): 481.9 J/(mol K)
Rotational constants (GHz): 0.796, 0.630, 0.418

30
CC(C)(C)c1ccccc1S(C)(=O)=O
C 0.438 1.162 2.446
C 0.780 0.458 1.125
C 2.011 1.179 0.555
C 1.116 -0.989 1.506
C -0.379 0.556 0.114
C -1.455 1.393 0.439
C -2.530 1.637 -0.406
C -2.574 1.047 -1.655
C -1.540 0.200 -2.020
C -0.463 -0.058 -1.165
S 0.635 -1.277 -1.897
C -0.014 -2.804 -1.280
O 1.984 -1.136 -1.436
O 0.392 -1.275 -3.311
H 1.283 1.038 3.121
H 0.281 2.232 2.319
H -0.440 0.729 2.927
H 1.772 2.227 0.368
H 2.359 0.726 -0.366
H 2.820 1.143 1.286
H 1.555 -1.544 0.686
H 0.226 -1.505 1.872
H 1.847 -0.979 2.315
H -1.462 1.887 1.395
H -3.321 2.298 -0.079
H -3.390 1.233 -2.337
H -1.545 -0.271 -2.991
H -1.040 -2.900 -1.621
H 0.044 -2.822 -0.196
H 0.610 -3.583 -1.713

CC(=O)N[C@](C)(CC(C)(C)C)N(C)C(=O)n1ccnn1, C13H23N5O2:

Frequencies (harmonic, cm-1): 38, 54, 60, 70, 80, 93, 96, 109, 123, 129, 184, 215, 230, 242, 248, 251, 266, 276, 292, 302, 322, 325, 347, 375, 379, 391, 404, 423, 449, 465, 500, 506, 546, 567, 622, 644, 661, 694, 710, 760, 767, 805, 853, 883, 888, 906, 948, 954, 959, 964, 966, 984, 1006, 1024, 1029, 1054, 1059, 1064, 1068, 1091, 1109, 1125, 1152, 1169, 1202, 1212, 1234, 1250, 1270, 1289, 1293, 1302, 1315, 1355, 1385, 1397, 1403, 1407, 1410, 1415, 1432, 1455, 1472, 1475, 1481, 1486, 1491, 1494, 1496, 1497, 1501, 1512, 1515, 1520, 1522, 1531, 1542, 1561, 1745, 1757, 3018, 3021, 3027, 3031, 3053, 3059, 3064, 3078, 3090, 3092, 3098, 3106, 3121, 3130, 3139, 3140, 3150, 3164, 3174, 3176, 3282, 3309, 3654
Zero-point energy: 963 kJ/mol
Entropy at 298.15 K (vibrations below 60 cm^-1 counted as 60): 624.2 J/(mol K)
Rotational constants (GHz): 0.477, 0.308, 0.292

43
CC(=O)N[C@](C)(CC(C)(C)C)N(C)C(=O)n1ccnn1
C 0.523 -3.514 -0.142
C 0.754 -2.285 0.701
O 1.643 -2.222 1.533
N -0.126 -1.269 0.463
C -0.149 0.002 1.144
C -0.139 -0.247 2.661
C -1.483 0.706 0.820
C -1.905 1.201 -0.580
C -0.957 2.261 -1.140
C -2.073 0.074 -1.603
C -3.279 1.846 -0.372
N 1.029 0.876 0.805
C 1.186 2.050 1.668
C 2.227 0.488 0.293
O 3.300 0.931 0.640
N 2.222 -0.404 -0.830
C 3.238 -1.236 -1.161
C 2.866 -1.754 -2.368
N 1.667 -1.205 -2.729
N 1.283 -0.384 -1.800
H 0.042 -3.286 -1.092
H 1.478 -3.997 -0.323
H -0.112 -4.202 0.416
H -0.655 -1.326 -0.388
H -0.906 -0.983 2.893
H -0.372 0.668 3.201
H 0.822 -0.631 2.986
H -2.252 0.011 1.171
H -1.550 1.568 1.487
H -0.814 3.074 -0.425
H 0.012 1.841 -1.393
H -1.388 2.690 -2.047
H -1.114 -0.312 -1.947
H -2.590 0.456 -2.484
H -2.681 -0.740 -1.198
H -3.658 2.235 -1.317
H -4.002 1.123 0.010
H -3.222 2.675 0.336
H 0.209 2.470 1.876
H 1.784 2.787 1.141
H 1.689 1.805 2.603
H 4.085 -1.373 -0.516
H 3.367 -2.468 -2.994